## Computed conformers (gas phase, atoms numbered as in the SMILES, hydrogens last, ±0.4 kJ/mol)

### COc1[nH]c(/C=N/c2nnon2)c2c1[C@@H]1CCCCC[C@H]1C2

| conformer | shape | ΔE (kJ/mol) |
| --- | --- | --- |
| 1 | C1-O2-C3-N4 -2°; N4-C5-C6-N7 0°; C6-N7-C8-N9 1° | 0.00 |
| 2 | C1-O2-C3-N4 0°; N4-C5-C6-N7 0°; C6-N7-C8-N9 -1° | 1.30 |
| 3 | C1-O2-C3-N4 172°; N4-C5-C6-N7 0°; C6-N7-C8-N9 -4° | 2.12 |
| 4 | C1-O2-C3-N4 -1°; N4-C5-C6-N7 -1°; C6-N7-C8-N9 159° | 3.66 |
| 5 | C1-O2-C3-N4 134°; N4-C5-C6-N7 2°; C6-N7-C8-N9 -157° | 4.59 |

### COc1[nH]c(/C=N\c2nnon2)c2c1[C@@H]1CCCCC[C@@H]1C2

| conformer | shape | ΔE (kJ/mol) |
| --- | --- | --- |
| 1 | C1-O2-C3-N4 164°; N4-C5-C6-N7 3°; C6-N7-C8-N9 173°; hydrogen bond N4-H···N12 1.91 Å | 0.00 |
| 2 | C1-O2-C3-N4 163°; N4-C5-C6-N7 1°; C6-N7-C8-N9 -5°; hydrogen bond N4-H···N9 1.93 Å | 5.80 |
| 3 | C1-O2-C3-N4 158°; N4-C5-C6-N7 2°; C6-N7-C8-N9 173°; hydrogen bond N4-H···N12 1.91 Å | 8.79 |
| 4 | C1-O2-C3-N4 166°; N4-C5-C6-N7 2°; C6-N7-C8-N9 174°; hydrogen bond N4-H···N12 1.91 Å | 9.45 |
| 5 | C1-O2-C3-N4 164°; N4-C5-C6-N7 176°; C6-N7-C8-N9 116° | 17.25 |